# Heats of reaction (computed, gas phase, 298.15 K, ±1.7 to 4 kJ/mol)

{"reaction": "CSCC(=O)NCB(O)O + C ⇌ CC(=O)NCB(O)O + CSC", "reaction_enthalpy_kj_per_mol": 18, "delta_g_kj_per_mol": 7}
{"reaction": "CSCC(=O)NCB(O)O + ClCl ⇌ O=C(CSCCl)NCB(O)O + Cl", "reaction_enthalpy_kj_per_mol": -109, "delta_g_kj_per_mol": -106}
{"reaction": "CSCC(=O)NCB(O)O + C ⇌ CCSC + O=CNCB(O)O", "reaction_enthalpy_kj_per_mol": 43, "delta_g_kj_per_mol": 32}
{"reaction": "CSCC(=O)NCB(O)O + OO ⇌ CS(=O)CC(=O)NCB(O)O + O", "reaction_enthalpy_kj_per_mol": -229, "delta_g_kj_per_mol": -219}
{"reaction": "N=CC(N)=O + C ⇌ C=N + CC(N)=O", "reaction_enthalpy_kj_per_mol": 34, "delta_g_kj_per_mol": 21}
{"reaction": "N=CC(N)=O + [H][H] ⇌ NCC(N)=O", "reaction_enthalpy_kj_per_mol": -101, "delta_g_kj_per_mol": -65}
{"reaction": "N=CC(N)=O + C ⇌ CC=N + NC=O", "reaction_enthalpy_kj_per_mol": 35, "delta_g_kj_per_mol": 25}
{"reaction": "N=CC(N)=O + O ⇌ N + N=CC(=O)O", "reaction_enthalpy_kj_per_mol": 17, "delta_g_kj_per_mol": 20}
{"reaction": "CC(=O)Nc1cc[nH]c1 + O ⇌ CC(=O)O + Nc1cc[nH]c1", "reaction_enthalpy_kj_per_mol": 24, "delta_g_kj_per_mol": 17}
{"reaction": "CC(=O)Nc1cc[nH]c1 + ClCl ⇌ CC(=O)Nc1c[nH]c(Cl)c1 + Cl", "reaction_enthalpy_kj_per_mol": -112, "delta_g_kj_per_mol": -111}
{"reaction": "CC(=O)Nc1cc[nH]c1 + ClCl ⇌ O=C(CCl)Nc1cc[nH]c1 + Cl", "reaction_enthalpy_kj_per_mol": -114, "delta_g_kj_per_mol": -110}
{"reaction": "CC(=O)Nc1cc[nH]c1 + O[N+](=O)[O-] ⇌ CC(=O)Nc1c[nH]cc1[N+](=O)[O-] + O", "reaction_enthalpy_kj_per_mol": -143, "delta_g_kj_per_mol": -135}
{"reaction": "O=[N+]([O-])c1cocc1S + ClCl ⇌ O=[N+]([O-])c1coc(Cl)c1S + Cl", "reaction_enthalpy_kj_per_mol": -108, "delta_g_kj_per_mol": -106}
{"reaction": "O=[N+]([O-])c1cocc1S + 3 [H][H] ⇌ Nc1cocc1S + 2 O", "reaction_enthalpy_kj_per_mol": -468, "delta_g_kj_per_mol": -454}
{"reaction": "O=[N+]([O-])c1cocc1S + ClCl ⇌ O=[N+]([O-])c1c(S)coc1Cl + Cl", "reaction_enthalpy_kj_per_mol": -99, "delta_g_kj_per_mol": -97}
{"reaction": "O=[N+]([O-])c1cocc1S + O[N+](=O)[O-] ⇌ O=[N+]([O-])c1coc([N+](=O)[O-])c1S + O", "reaction_enthalpy_kj_per_mol": -100, "delta_g_kj_per_mol": -92}
{"reaction": "COc1ccc(CC(=O)NO)cc1 + ClCl ⇌ COc1ccc(CC(=O)NO)c(Cl)c1 + Cl", "reaction_enthalpy_kj_per_mol": -123, "delta_g_kj_per_mol": -119}
{"reaction": "COc1ccc(CC(=O)NO)cc1 + C ⇌ CC(=O)NO + COc1ccc(C)cc1", "reaction_enthalpy_kj_per_mol": 14, "delta_g_kj_per_mol": 1}
{"reaction": "COc1ccc(CC(=O)NO)cc1 + C ⇌ CCc1ccc(OC)cc1 + O=CNO", "reaction_enthalpy_kj_per_mol": 45, "delta_g_kj_per_mol": 35}
{"reaction": "COc1ccc(CC(=O)NO)cc1 + ClCl ⇌ COc1ccc(C(Cl)C(=O)NO)cc1 + Cl", "reaction_enthalpy_kj_per_mol": -110, "delta_g_kj_per_mol": -107}
{"reaction": "CC(C)C1C=COC1 + ClCl ⇌ CC(C)C1C=COC1Cl + Cl", "reaction_enthalpy_kj_per_mol": -137, "delta_g_kj_per_mol": -135}
{"reaction": "CC(C)C1C=COC1 + O ⇌ CC(C)C1COC(O)C1", "reaction_enthalpy_kj_per_mol": -67, "delta_g_kj_per_mol": -20}
{"reaction": "CC(C)C1C=COC1 + C ⇌ CC + CCC1C=COC1", "reaction_enthalpy_kj_per_mol": 18, "delta_g_kj_per_mol": 13}
{"reaction": "CC(C)C1C=COC1 + Br ⇌ CC(C)C1COCC1Br", "reaction_enthalpy_kj_per_mol": -56, "delta_g_kj_per_mol": -10}
{"reaction": "C=CC(Sc1nnno1)Sc1onnc1Cl + O ⇌ OCCC(Sc1nnno1)Sc1onnc1Cl", "reaction_enthalpy_kj_per_mol": -40, "delta_g_kj_per_mol": 7}
{"reaction": "C=CC(Sc1nnno1)Sc1onnc1Cl + C ⇌ C=CC + Clc1nnoc1SCSc1nnno1", "reaction_enthalpy_kj_per_mol": 13, "delta_g_kj_per_mol": 4}
{"reaction": "C=CC(Sc1nnno1)Sc1onnc1Cl + C=CC=C ⇌ Clc1nnoc1SC(Sc1nnno1)C1CC=CCC1", "reaction_enthalpy_kj_per_mol": -173, "delta_g_kj_per_mol": -110}
{"reaction": "C=CC(Sc1nnno1)Sc1onnc1Cl + OO ⇌ C=CC(Sc1nnno1)S(=O)c1onnc1Cl + O", "reaction_enthalpy_kj_per_mol": -179, "delta_g_kj_per_mol": -174}